Acidities of CSc1nc(O)c[nH]1 (calculated, gas phase, 298.15 K, ±0.5 kcal/mol)

ion formed          atom  deprotonation enthalpy (kcal/mol)
CSc1nc(O)c[n-]1     N     344.1
CSc1nc([O-])c[nH]1  O     354.5